## Conformers, computed (gas phase, atoms numbered as in the SMILES, hydrogens last, ±0.4 kJ/mol)

### C=C[C@H](CN)OC/C=C/c1ccc(F)cc1

| conformer | shape | energy above the lowest (kJ/mol) |
| --- | --- | --- |
| 1 | C1-C2-C3-C4 -115°; C2-C3-C4-N5 -62°; C3-C4-N5-H23 -51°; C2-C3-O6-C7 -64°; C3-O6-C7-C8 -66° | 0.0 |
| 2 | C1-C2-C3-C4 -114°; C2-C3-C4-N5 65°; C3-C4-N5-H23 63°; C2-C3-O6-C7 -66°; C3-O6-C7-C8 -65° | 0.2 |
| 3 | C1-C2-C3-C4 -116°; C2-C3-C4-N5 -180°; C3-C4-N5-H23 53°; C2-C3-O6-C7 -71°; C3-O6-C7-C8 -177° | 0.6 |
| 4 | C1-C2-C3-C4 -117°; C2-C3-C4-N5 -180°; C3-C4-N5-H23 52°; C2-C3-O6-C7 -70°; C3-O6-C7-C8 -175° | 0.7 |
| 5 | C1-C2-C3-C4 -113°; C2-C3-C4-N5 -62°; C3-C4-N5-H23 66°; C2-C3-O6-C7 -66°; C3-O6-C7-C8 -174° | 3.5 |

### C=C[C@H](CN)OC/C=C\c1ccc(N)cc1

| conformer | shape | energy above the lowest (kJ/mol) |
| --- | --- | --- |
| 1 | C1-C2-C3-C4 -118°; C2-C3-C4-N5 -179°; C3-C4-N5-H23 -65°; C2-C3-O6-C7 -70°; C3-O6-C7-C8 -172° | 0.0 |
| 2 | C1-C2-C3-C4 -113°; C2-C3-C4-N5 64°; C3-C4-N5-H23 -54°; C2-C3-O6-C7 -66°; C3-O6-C7-C8 -173° | 3.3 |
| 3 | C1-C2-C3-C4 -119°; C2-C3-C4-N5 179°; C3-C4-N5-H23 -65°; C2-C3-O6-C7 -64°; C3-O6-C7-C8 97° | 4.2 |
| 4 | C1-C2-C3-C4 117°; C2-C3-C4-N5 -67°; C3-C4-N5-H23 -58°; C2-C3-O6-C7 -169°; C3-O6-C7-C8 66° | 4.9 |